## Computed conformers (isolated molecules, atoms numbered as in the SMILES, hydrogens last, machine-learned potential, ±0.4 kJ/mol)

### COC(=O)[C@@]1(C(F)(F)F)CCN[C@H]2CCSC[C@@H]21

{"conformer": "1", "shape": "C1-O2-C3-O4 1°; O2-C3-C5-C6 81°; C3-C5-C6-F7 -54°", "relative_energy_kj_per_mol": 0.00}
{"conformer": "2", "shape": "C1-O2-C3-O4 -2°; O2-C3-C5-C6 -57°; C3-C5-C6-F7 -45°", "relative_energy_kj_per_mol": 0.08}
{"conformer": "3", "shape": "C1-O2-C3-O4 -2°; O2-C3-C5-C6 -84°; C3-C5-C6-F7 175°", "relative_energy_kj_per_mol": 1.73}

### COC(=O)[C@@]1(C(F)(F)F)CCN[C@H]2CCSC[C@H]21

{"conformer": "1", "shape": "C1-O2-C3-O4 1°; O2-C3-C5-C6 61°; C3-C5-C6-F7 -77°; C3 on C5 equatorial; C6 on C5 axial; C14 on C13 equatorial; C17 on C18 axial; N12 on C13 axial; C5 on C18 equatorial", "relative_energy_kj_per_mol": 0.00}
{"conformer": "2", "shape": "C1-O2-C3-O4 -1°; O2-C3-C5-C6 -113°; C3-C5-C6-F7 168°; C3 on C5 equatorial; C6 on C5 axial; C14 on C13 equatorial; C17 on C18 axial; N12 on C13 axial; C5 on C18 equatorial", "relative_energy_kj_per_mol": 5.90}
{"conformer": "3", "shape": "C1-O2-C3-O4 0°; O2-C3-C5-C6 48°; C3-C5-C6-F7 54°", "relative_energy_kj_per_mol": 18.18}

### COC(=O)[C@@]1(C(F)(F)F)Cc2ocnc21

{"conformer": "1", "shape": "C1-O2-C3-O4 1°; O2-C3-C5-C6 63°; C3-C5-C6-F7 51°", "relative_energy_kj_per_mol": 0.00}
{"conformer": "2", "shape": "C1-O2-C3-O4 1°; O2-C3-C5-C6 71°; C3-C5-C6-F7 54°", "relative_energy_kj_per_mol": 0.05}
{"conformer": "3", "shape": "C1-O2-C3-O4 1°; O2-C3-C5-C6 53°; C3-C5-C6-F7 50°", "relative_energy_kj_per_mol": 0.07}
{"conformer": "4", "shape": "C1-O2-C3-O4 -2°; O2-C3-C5-C6 -85°; C3-C5-C6-F7 -59°", "relative_energy_kj_per_mol": 5.67}

### COC(=O)[C@@]1(C(F)(F)F)O[C@@H]2C[C@H](F)C[C@H]2S1

{"conformer": "1", "shape": "C1-O2-C3-O4 -1°; O2-C3-C5-C6 50°; C3-C5-C6-F7 54°", "relative_energy_kj_per_mol": 0.00}
{"conformer": "2", "shape": "C1-O2-C3-O4 1°; O2-C3-C5-C6 -139°; C3-C5-C6-F7 -62°", "relative_energy_kj_per_mol": 4.42}

### COC(=O)[C@@]1(C(F)F)N[C@@H]2C[C@](C)(O)N[C@@H]2CCS1

{"conformer": "1", "shape": "C1-O2-C3-O4 -1°; O2-C3-C5-C6 58°; C3-C5-C6-F7 -180°; C11-C12-O14-H31 -70°", "relative_energy_kj_per_mol": 0.00}
{"conformer": "2", "shape": "C1-O2-C3-O4 1°; O2-C3-C5-C6 -128°; C3-C5-C6-F7 68°; C11-C12-O14-H31 -45°; hydrogen bond O14-H···N9 2.15 Å", "relative_energy_kj_per_mol": 0.58}
{"conformer": "3", "shape": "C1-O2-C3-O4 1°; O2-C3-C5-C6 74°; C3-C5-C6-F7 -61°; C11-C12-O14-H31 -41°; hydrogen bond O14-H···N9 2.13 Å", "relative_energy_kj_per_mol": 3.14}
{"conformer": "4", "shape": "C1-O2-C3-O4 1°; O2-C3-C5-C6 98°; C3-C5-C6-F7 -52°; C11-C12-O14-H31 -69°", "relative_energy_kj_per_mol": 9.17}
{"conformer": "5", "shape": "C1-O2-C3-O4 -1°; O2-C3-C5-C6 60°; C3-C5-C6-F7 62°; C11-C12-O14-H31 68°", "relative_energy_kj_per_mol": 10.25}

### COC(=O)[C@@]1(C(N)=O)C[C@H]1S

{"conformer": "1", "shape": "C1-O2-C3-O4 5°; O2-C3-C5-C6 -148°; C3-C5-C6-N7 -6°; C5-C6-N7-H15 -13°; C9-C10-S11-H20 157°; hydrogen bond N7-H···O4 1.97 Å", "relative_energy_kj_per_mol": 0.00}
{"conformer": "2", "shape": "C1-O2-C3-O4 6°; O2-C3-C5-C6 -148°; C3-C5-C6-N7 -7°; C5-C6-N7-H15 -13°; C9-C10-S11-H20 -42°; hydrogen bond N7-H···O4 1.97 Å", "relative_energy_kj_per_mol": 5.24}
{"conformer": "3", "shape": "C1-O2-C3-O4 -1°; O2-C3-C5-C6 49°; C3-C5-C6-N7 -7°; C5-C6-N7-H15 -174°; C9-C10-S11-H20 155°", "relative_energy_kj_per_mol": 10.10}
{"conformer": "4", "shape": "C1-O2-C3-O4 -2°; O2-C3-C5-C6 75°; C3-C5-C6-N7 23°; C5-C6-N7-H15 171°; C9-C10-S11-H20 145°", "relative_energy_kj_per_mol": 17.89}